Geometry, calculated (gas phase, Å, at the energy minimum)

47
C13H23N4O4PS2
H 3.04 2.66 -2.29
H 3.89 4.23 -0.85
H -2.46 -3.53 4.66
H -0.32 2.40 -0.40
O -3.67 -3.23 2.13
O -1.31 1.77 -2.85
H 1.10 -4.13 -0.28
H 0.31 -1.92 -0.96
H 0.00 -3.88 -1.67
S -2.89 -2.22 2.80
N 1.66 2.91 -0.70
C -0.00 4.01 -3.00
S 0.02 2.27 -2.73
H 3.61 4.25 1.37
O -3.55 -1.17 3.51
C -0.27 -1.46 -0.18
P -1.21 -4.04 0.49
H -1.23 -3.78 3.39
H -0.69 4.47 -2.28
H 1.10 0.16 -1.58
H -3.55 -3.90 -0.12
H -2.73 -5.22 -0.95
C 1.87 3.05 0.75
H 1.58 2.14 1.29
C 0.13 -4.39 -0.71
H -2.22 0.45 2.46
C -1.10 -2.20 0.64
O 1.07 1.69 -3.53
H 3.16 1.43 -1.02
H 1.26 3.87 1.13
C 2.97 2.49 -1.22
H 3.85 2.50 1.46
C -0.18 -0.06 -0.01
N 0.69 0.66 -0.81
C 0.53 2.08 -1.00
C -1.81 -3.04 3.93
C 3.38 3.30 0.88
N 3.92 3.29 -0.48
C -1.66 -0.10 1.71
H 1.00 4.41 -2.88
H -0.37 4.14 -4.01
H -2.52 -3.55 -1.53
C -2.65 -4.18 -0.64
H -1.18 -2.30 4.42
H 0.12 -5.46 -0.89
N -0.86 0.61 0.91
C -1.81 -1.48 1.63
SMILES: CP(C)c1cc(N[C@@H](N2CCNC2)S(C)(=O)=O)ncc1S(C)(=O)=O

28
C13H13FO
C 0.55 0.70 -1.48
C -0.37 -0.94 1.83
H 1.42 -0.71 0.68
H -3.42 0.27 0.96
O -2.36 -1.14 3.04
C -3.74 -0.88 3.15
H -2.12 1.04 -0.97
C -1.62 0.48 -0.19
C -1.73 -0.67 1.92
C -2.37 0.05 0.91
H 3.63 2.22 -0.94
H 0.41 -1.23 -2.54
C 2.91 1.50 -1.30
C -0.26 0.22 -0.29
H -4.05 -1.32 4.09
H 0.11 -1.49 2.63
H 4.00 0.71 -2.96
C 1.61 1.66 -1.05
H 1.28 2.51 -0.47
C 3.45 0.35 -2.09
H -3.94 0.20 3.18
F 4.41 -0.31 -1.30
H -0.14 1.22 -2.15
C 1.11 -0.48 -2.23
C 0.36 -0.50 0.74
H 2.76 -1.51 -3.01
C 2.41 -0.64 -2.49
H -4.30 -1.33 2.33
SMILES: COc1ccc([C@H]2C=C[C@@H](F)C=C2)cc1

28
C10H15F2N
H -2.15 -2.61 -0.05
C -1.23 -2.90 0.44
H 0.57 0.29 -4.11
H 2.14 -0.12 -3.39
C 0.79 -0.51 -1.12
H 0.91 2.75 3.09
N 0.09 0.34 1.02
H 1.01 -2.21 -2.60
C -0.76 0.47 2.09
C -0.89 1.54 2.89
H -1.34 -0.42 2.31
H 1.78 -0.75 -0.74
F -0.73 3.81 3.39
H 0.69 -2.32 1.07
C 0.82 0.81 -1.92
H -1.16 -3.90 0.84
H -0.17 1.27 -1.94
F -0.03 3.17 1.41
H -0.55 -1.37 -2.62
C -0.22 -2.03 0.56
C 0.52 -1.25 -2.45
H 0.41 1.21 0.64
C -0.23 -0.65 -0.01
H -1.56 1.50 3.74
C 1.08 -0.02 -3.20
C -0.12 2.80 2.73
H -1.23 -0.46 -0.44
H 1.55 1.57 -1.64
SMILES: C=C[C@@H](N/C=C\C(F)F)C1CCC1